**Conformers, computed (isolated molecules, atoms numbered as in the SMILES, hydrogens last, machine-learned potential, ±0.4 kJ/mol)**

**CC#C[C@H](CC(C)(C)C)N=O**

conformer	shape	ΔE (kJ/mol)
1	C3-C4-C5-C6 162°; C4-C5-C6-C7 55°; C3-C4-N10-O11 -105°	0.00
2	C3-C4-C5-C6 82°; C4-C5-C6-C7 -59°; C3-C4-N10-O11 -121°	0.27
3	C3-C4-C5-C6 157°; C4-C5-C6-C7 174°; C3-C4-N10-O11 100°	3.09
4	C3-C4-C5-C6 79°; C4-C5-C6-C7 179°; C3-C4-N10-O11 119°	3.46
5	C3-C4-C5-C6 -50°; C4-C5-C6-C7 79°; C3-C4-N10-O11 -6°	3.98

**CC#C[C@H](CCl)N=O**

conformer	shape	ΔE (kJ/mol)
1	C3-C4-C5-Cl6 178°; C3-C4-N7-O8 -111°	0.00
2	C3-C4-C5-Cl6 68°; C3-C4-N7-O8 119°	5.75
3	C3-C4-C5-Cl6 -56°; C3-C4-N7-O8 -128°	9.97